Calculated positions (Å), relaxed molecules. Atoms in the order of the SMILES, hydrogens last

**C=CC/C=C\C=C/C(N)=O**

Bonds of each atom but hydrogen, with their lengths:
C1: C2 1.332, H11 1.082, H12 1.081
C2: C1 1.332, C3 1.506, H13 1.085
C3: C2 1.506, C4 1.497, H14 1.093, H15 1.090
C4: C3 1.497, C5 1.345, H16 1.084
C5: C4 1.345, C6 1.450, H17 1.078
C6: C5 1.450, C7 1.346, H18 1.083
C7: C6 1.346, C8 1.483, H19 1.083
C8: C7 1.483, N9 1.365, O10 1.220
N9: C8 1.365, H20 1.003, H21 1.001
O10: C8 1.220

atom x y z
C1 3.263 0.456 -0.487
C2 2.802 1.545 0.126
C3 1.560 1.606 0.975
C4 1.014 0.263 1.348
C5 -0.068 -0.349 0.835
C6 -0.885 0.216 -0.221
C7 -1.993 -0.321 -0.766
C8 -2.611 -1.614 -0.384
N9 -3.735 -1.916 -1.097
O10 -2.196 -2.358 0.489
H11 2.756 -0.496 -0.406
H12 4.160 0.497 -1.088
H13 3.339 2.481 0.013
H14 1.801 2.149 1.893
H15 0.812 2.213 0.465
H16 1.574 -0.270 2.108
H17 -0.358 -1.318 1.208
H18 -0.568 1.168 -0.629
H19 -2.486 0.229 -1.558
H20 -4.161 -2.810 -0.939
H21 -4.022 -1.369 -1.885

**CCC(=O)Br**

Bonds of each atom but hydrogen, with their lengths:
C1: C2 1.519, H6 1.088, H7 1.086, H8 1.087
C2: C1 1.519, C3 1.501, H9 1.090, H10 1.091
C3: C2 1.501, O4 1.180, Br5 1.974
O4: C3 1.180
Br5: C3 1.974

atom x y z
C1 -0.204 0.588 1.094
C2 0.332 -0.407 0.079
C3 -0.189 -0.141 -1.303
O4 -0.926 0.712 -1.653
Br5 0.515 -1.441 -2.611
H6 0.201 0.366 2.079
H7 -1.288 0.543 1.147
H8 0.075 1.604 0.826
H9 1.420 -0.388 0.016
H10 0.064 -1.435 0.326

**O/N=C(\Cc1ccco1)c1ccc(F)cc1**

Bonds of each atom but hydrogen, with their lengths:
O1: N2 1.398, H17 0.959
N2: O1 1.398, C3 1.284
C3: N2 1.284, C4 1.504, C10 1.477
C4: C3 1.504, C5 1.490, H18 1.091, H19 1.088
C5: C4 1.490, C6 1.356, O9 1.363
C6: C5 1.356, C7 1.433, H20 1.077
C7: C6 1.433, C8 1.353, H21 1.076
C8: C7 1.353, O9 1.364, H22 1.074
O9: C5 1.363, C8 1.364
C10: C3 1.477, C11 1.400, C16 1.396
C11: C10 1.400, C12 1.386, H23 1.080
C12: C11 1.386, C13 1.384, H24 1.080
C13: C12 1.384, F14 1.343, C15 1.381
F14: C13 1.343
C15: C13 1.381, C16 1.390, H25 1.079
C16: C10 1.396, C15 1.390, H26 1.079

atom x y z
O1 0.471 -2.871 -1.503
N2 0.538 -1.502 -1.780
C3 -0.196 -0.813 -0.983
C4 -1.012 -1.421 0.124
C5 -0.245 -1.463 1.401
C6 1.064 -1.298 1.712
C7 1.164 -1.463 3.132
C8 -0.091 -1.714 3.570
O9 -0.970 -1.715 2.527
C10 -0.193 0.650 -1.186
C11 0.194 1.201 -2.413
C12 0.209 2.574 -2.601
C13 -0.166 3.392 -1.549
F14 -0.154 4.723 -1.727
C15 -0.555 2.886 -0.324
C16 -0.569 1.507 -0.150
H17 1.056 -3.239 -2.168
H18 -1.918 -0.832 0.271
H19 -1.310 -2.428 -0.162
H20 1.856 -1.090 1.013
H21 2.050 -1.402 3.739
H22 -0.515 -1.900 4.539
H23 0.478 0.541 -3.219
H24 0.498 3.013 -3.544
H25 -0.834 3.559 0.472
H26 -0.852 1.105 0.811